A relaxed molecule: calculated positions (Å); atoms in no particular order

atom  x (Å)   y (Å)   z (Å)
H1    -0.088  -2.392  -1.356
H2    1.050   -0.416  1.239
C3    0.674   0.462   -0.668
C4    -0.906  0.489   1.358
C5    -1.676  -0.746  0.899
F6    3.149   -2.071  -1.136
H7    2.030   -2.426  -2.741
H8    -0.293  1.377   3.242
C9    0.545   0.459   0.830
H10   -0.080  1.374   -3.037
H11   -0.320  -0.390  3.255
F12   1.951   -3.884  -1.378
O13   0.670   1.728   -1.135
C14   -0.831  0.499   2.883
H15   -1.738  -0.795  -0.188
C16   0.757   1.869   -2.551
H17   0.732   2.939   -2.735
H18   0.898   -1.999  0.058
C19   1.991   -2.554  -1.661
C20   -1.636  1.745   0.884
C21   0.810   -1.867  -1.023
H22   -1.090  2.646   1.168
N23   0.771   -0.504  -1.485
H24   -1.755  1.754   -0.199
H25   -1.205  -1.662  1.258
H26   -2.627  1.787   1.337
H27   -1.834  0.516   3.313
H28   1.068   1.342   1.199
H29   -2.694  -0.717  1.291
H30   1.682   1.435   -2.922

Bonds of each atom but hydrogen, with their lengths:
C3: C9 1.504, O13 1.349, N23 1.269
C4: C5 1.526, C9 1.544, C14 1.527, C20 1.528
C5: C4 1.526, H15 1.090, H25 1.091, H29 1.091
F6: C19 1.360
C9: H2 1.090, C3 1.504, C4 1.544, H28 1.091
F12: C19 1.360
O13: C3 1.349, C16 1.426
C14: C4 1.527, H8 1.091, H11 1.091, H27 1.091
C16: H10 1.087, O13 1.426, H17 1.086, H30 1.087
C19: F6 1.360, H7 1.088, F12 1.360, C21 1.508
C20: C4 1.528, H22 1.091, H24 1.090, H26 1.090
C21: H1 1.092, H18 1.093, C19 1.508, N23 1.440
N23: C3 1.269, C21 1.440

Double bond: C3=N23

C3=N23 E: O13 and C21 on opposite sides

SMILES: CO/C(CC(C)(C)C)=N/CC(F)F

Atoms in the order of the SMILES: C16, O13, C3, C9, C4, C5, C14, C20, N23, C21, C19, F12, F6